Calculated conformers (gas phase, atoms numbered as in the SMILES, hydrogens last, ±0.1 kcal/mol)

**CN(/C=C\c1ccccc1)CS**

conformer: shape | relative energy (kcal/mol)
- 1: C1-N2-C3-C4 -179°; C3-C4-C5-C6 -37°; C1-N2-C11-S12 73°; N2-C11-S12-H25 74° | 0.00
- 2: C1-N2-C3-C4 174°; C3-C4-C5-C6 -142°; C1-N2-C11-S12 -74°; N2-C11-S12-H25 -74° | 0.00
- 3: C1-N2-C3-C4 170°; C3-C4-C5-C6 -137°; C1-N2-C11-S12 -75°; N2-C11-S12-H25 -76° | 0.04
- 4: C1-N2-C3-C4 10°; C3-C4-C5-C6 -134°; C1-N2-C11-S12 -73°; N2-C11-S12-H25 -69° | 0.60

**CN(/C=C/c1ccccc1)C[SiH3]**

- 1: C1-N2-C3-C4 -6°; C3-C4-C5-C6 19°; C1-N2-C11-Si12 -67° | 0.00
- 2: C1-N2-C3-C4 8°; C3-C4-C5-C6 158°; C1-N2-C11-Si12 -73° | 0.06
- 3: C1-N2-C3-C4 -156°; C3-C4-C5-C6 -158°; C1-N2-C11-Si12 75° | 0.10
- 4: C1-N2-C3-C4 -150°; C3-C4-C5-C6 -6°; C1-N2-C11-Si12 -133° | 0.29

**CN(/C=C/c1ccccc1)Cc1ccc(N)cc1**

- 1: C1-N2-C3-C4 -5°; C3-C4-C5-C6 -161°; C1-N2-C11-C12 -59°; N2-C11-C12-C13 -63°; C14-C15-N16-H33 27° | 0.00
- 2: C1-N2-C3-C4 -6°; C3-C4-C5-C6 -163°; C1-N2-C11-C12 -59°; N2-C11-C12-C13 -53°; C14-C15-N16-H33 27° | 0.08
- 3: C1-N2-C3-C4 8°; C3-C4-C5-C6 -18°; C1-N2-C11-C12 -65°; N2-C11-C12-C13 -50°; C14-C15-N16-H33 157° | 0.20
- 4: C1-N2-C3-C4 9°; C3-C4-C5-C6 165°; C1-N2-C11-C12 -165°; N2-C11-C12-C13 -119°; C14-C15-N16-H33 26° | 0.54

**CN(/C=C\c1ccccc1)Cc1ccc(N)cc1**

- 1: C1-N2-C3-C4 -12°; C3-C4-C5-C6 141°; C1-N2-C11-C12 69°; N2-C11-C12-C13 58°; C14-C15-N16-H33 156° | 0.00
- 2: C1-N2-C3-C4 -176°; C3-C4-C5-C6 -157°; C1-N2-C11-C12 62°; N2-C11-C12-C13 -129°; C14-C15-N16-H33 -155° | 0.33
- 3: C1-N2-C3-C4 58°; C3-C4-C5-C6 23°; C1-N2-C11-C12 -168°; N2-C11-C12-C13 44°; C14-C15-N16-H33 -27° | 0.44
- 4: C1-N2-C3-C4 -170°; C3-C4-C5-C6 24°; C1-N2-C11-C12 -56°; N2-C11-C12-C13 -77°; C14-C15-N16-H33 157° | 0.45
- 5: C1-N2-C3-C4 -172°; C3-C4-C5-C6 -156°; C1-N2-C11-C12 60°; N2-C11-C12-C13 -113°; C14-C15-N16-H33 -156° | 0.45

**CN(/C=C/c1ccccc1)Cc1cccs1**

- 1: C1-N2-C3-C4 -5°; C3-C4-C5-C6 22°; C1-N2-C11-C12 -60°; N2-C11-C12-C13 114° | 0.00
- 2: C1-N2-C3-C4 -10°; C3-C4-C5-C6 -23°; C1-N2-C11-C12 -62°; N2-C11-C12-C13 118° | 0.34
- 3: C1-N2-C3-C4 5°; C3-C4-C5-C6 -24°; C1-N2-C11-C12 63°; N2-C11-C12-C13 72° | 0.40
- 4: C1-N2-C3-C4 -5°; C3-C4-C5-C6 -160°; C1-N2-C11-C12 -62°; N2-C11-C12-C13 -52° | 0.46
- 5: C1-N2-C3-C4 7°; C3-C4-C5-C6 159°; C1-N2-C11-C12 -67°; N2-C11-C12-C13 -42° | 1.19

**CN(/C=C/c1ccco1)CC1CC1**

- 1: C1-N2-C3-C4 7°; C3-C4-C5-C6 179°; C1-N2-C10-C11 67°; N2-C10-C11-C12 -89° | 0.00
- 2: C1-N2-C3-C4 7°; C3-C4-C5-C6 -179°; C1-N2-C10-C11 66°; N2-C10-C11-C12 150° | 0.14
- 3: C1-N2-C3-C4 -7°; C3-C4-C5-C6 -178°; C1-N2-C10-C11 66°; N2-C10-C11-C12 -94° | 0.55
- 4: C1-N2-C3-C4 155°; C3-C4-C5-C6 180°; C1-N2-C10-C11 -71°; N2-C10-C11-C12 160° | 0.84
- 5: C1-N2-C3-C4 6°; C3-C4-C5-C6 179°; C1-N2-C10-C11 -93°; N2-C10-C11-C12 30° | 1.58